## Conformers of O=C(O)[C@H]1CCCCCNC1 (calculated, gas phase, atoms numbered as in the SMILES, hydrogens last, ±0.004 eV)

conformer: shape | relative energy (eV)
1: O1-C2-O3-H12 1°; O1-C2-C4-C5 -98° | 0.000
2: O1-C2-O3-H12 -1°; O1-C2-C4-C5 -19° | 0.014
3: O1-C2-O3-H12 -2°; O1-C2-C4-C5 -44° | 0.071
4: O1-C2-O3-H12 1°; O1-C2-C4-C5 -91° | 0.078
5: O1-C2-O3-H12 0°; O1-C2-C4-C5 117° | 0.083